**Computed reaction thermochemistry (gas phase, 298.15 K, machine-learned potential, ±0.04 eV)**

| reaction | type | heat of reaction (eV) | Gibbs energy of reaction (eV) |
| --- | --- | --- | --- |
| acetylene, C#C + Cc1c(Cl)cccc1-c1ccccc1 → C#Cc1c(Cl)cccc1-c1ccccc1 + methane, C | reverse of the exchange of groups with methane | -0.295 | -0.288 |
| O=C(NC(O)Cl)c1cccc(C(F)(F)F)c1 + hydrogen chloride, Cl → O=C(NCO)c1cccc(C(F)(F)F)c1 + chlorine, ClCl | reverse of the chlorination of a saturated carbon | 1.346 | 1.300 |
| COCOC(=O)NCCc1cccc(Cl)c1 + hydrogen chloride, Cl → COCOC(=O)NCCc1ccccc1 + chlorine, ClCl | reverse of the chlorination of the aromatic ring | 1.296 | 1.292 |